Bond strengths, computed (gas phase, 298.15 K, some bonds left out, ±2 kJ/mol)

CC(=O)OCC#CCN

| bond | radicals formed | bond dissociation enthalpy (kJ/mol) |
| --- | --- | --- |
| C-C | [CH2]OC(C)=O + [C]#CCN | 505.0 |
| C-C | [C]#CCOC(C)=O + [CH2]N | 491.7 |
| N-H | CC(=O)OCC#CC[NH] + hydrogen atom, [H] | 423.8 |
| C-O | acetyl radical, C[C]=O + NCC#CC[O] | 418.5 |
| C-H | [CH2]C(=O)OCC#CCN + hydrogen atom, [H] | 412.7 |
| C-C | methyl radical, [CH3] + NCC#CCO[C]=O | 394.9 |
| C-H | CC(=O)O[CH]C#CCN + hydrogen atom, [H] | 366.1 |
| C-H | CC(=O)OCC#C[CH]N + hydrogen atom, [H] | 340.4 |
| C-O | CC([O])=O + [CH2]C#CCN | 311.6 |
| C-N | [CH2]C#CCOC(C)=O + amino radical, [NH2] | 309.3 |

NCc1nc(N)co1

| bond | radicals formed | bond dissociation enthalpy (kJ/mol) |
| --- | --- | --- |
| C-H | NCc1nc(N)[c]o1 + hydrogen atom, [H] | 486.3 |
| C-N | NCc1n[c]co1 + amino radical, [NH2] | 459.6 |
| C-C | [CH2]N + Nc1co[c]n1 | 439.2 |
| N-H | [NH]Cc1nc(N)co1 + hydrogen atom, [H] | 421.6 |
| N-H | [NH]c1coc(CN)n1 + hydrogen atom, [H] | 362.4 |
| C-H | N[CH]c1nc(N)co1 + hydrogen atom, [H] | 328.4 |
| C-N | amino radical, [NH2] + [CH2]c1nc(N)co1 | 298.8 |

NC(=O)N[N+](=O)[O-]

| bond | radicals formed | bond dissociation enthalpy (kJ/mol) |
| --- | --- | --- |
| N-H | [NH]C(=O)N[N+](=O)[O-] + hydrogen atom, [H] | 485.3 |
| N-H | NC(=O)[N][N+](=O)[O-] + hydrogen atom, [H] | 446.4 |
| C-N | amino radical, [NH2] + O=[C]N[N+](=O)[O-] | 431.4 |
| C-N | N[C]=O + [NH][N+](=O)[O-] | 389.6 |
| N-N | [NH]C(N)=O + O=[N+][O-] | 210.0 |

CC(C)C(N)C(=O)OCCN

| bond | radicals formed | bond dissociation enthalpy (kJ/mol) |
| --- | --- | --- |
| C-H | [CH2]C(C)C(N)C(=O)OCCN + hydrogen atom, [H] | 427.4 |
| N-H | CC(C)C(N)C(=O)OCC[NH] + hydrogen atom, [H] | 420.2 |
| N-H | CC(C)C([NH])C(=O)OCCN + hydrogen atom, [H] | 420.1 |
| C-O | CC(C)C(N)[C]=O + NCC[O] | 415.4 |
| C-H | CC(C)C(N)C(=O)O[CH]CN + hydrogen atom, [H] | 411.3 |
| C-H | C[C](C)C(N)C(=O)OCCN + hydrogen atom, [H] | 406.2 |
| C-H | CC(C)C(N)C(=O)OC[CH]N + hydrogen atom, [H] | 382.6 |
| C-C | methyl radical, [CH3] + C[CH]C(N)C(=O)OCCN | 372.8 |
| C-N | [CH2]COC(=O)C(N)C(C)C + amino radical, [NH2] | 363.2 |
| C-C | CC(C)[CH]N + NCCO[C]=O | 361.9 |
| C-C | [CH2]OC(=O)C(N)C(C)C + [CH2]N | 346.8 |
| C-H | CC(C)[C](N)C(=O)OCCN + hydrogen atom, [H] | 340.7 |
| C-N | CC(C)[CH]C(=O)OCCN + amino radical, [NH2] | 338.1 |
| C-C | isopropyl radical, C[CH]C + N[CH]C(=O)OCCN | 289.8 |

CN=NCO

| bond | radicals formed | bond dissociation enthalpy (kJ/mol) |
| --- | --- | --- |
| C-H | [CH2]N=NCO + hydrogen atom, [H] | 375.6 |
| C-O | [CH2]N=NC + hydroxyl radical, [OH] | 362.1 |
| C-H | CN=N[CH]O + hydrogen atom, [H] | 312.6 |
| C-N | methyl radical, [CH3] + [N]=NCO | 233.6 |
| C-N | CN=[N] + [CH2]O | 230.9 |

CC(=O)OCC(=O)c1cccc(C(C)(C)C)c1

| bond | radicals formed | bond dissociation enthalpy (kJ/mol) |
| --- | --- | --- |
| C-H | CC(=O)OCC(=O)c1c[c]cc(C(C)(C)C)c1 + hydrogen atom, [H] | 471.7 |
| C-H | CC(=O)OCC(=O)c1[c]ccc(C(C)(C)C)c1 + hydrogen atom, [H] | 467.9 |
| C-H | CC(=O)OCC(=O)c1cc[c]c(C(C)(C)C)c1 + hydrogen atom, [H] | 466.7 |
| C-H | CC(=O)OCC(=O)c1[c]c(C(C)(C)C)ccc1 + hydrogen atom, [H] | 461.7 |
| C-H | [CH2]C(C)(C)c1cccc(C(=O)COC(C)=O)c1 + hydrogen atom, [H] | 428.7 |
| C-O | acetyl radical, C[C]=O + CC(C)(C)c1cccc(C(=O)C[O])c1 | 419.1 |
| C-C | CC(=O)OCC(=O)c1c[c]ccc1 + tert-butyl radical, C[C](C)C | 414.4 |
| C-C | CC(=O)OC[C]=O + CC(C)(C)c1c[c]ccc1 | 413.6 |
| C-H | [CH2]C(=O)OCC(=O)c1cccc(C(C)(C)C)c1 + hydrogen atom, [H] | 413.6 |
| C-C | methyl radical, [CH3] + CC(C)(C)c1cccc(C(=O)CO[C]=O)c1 | 400.9 |
| C-H | CC(=O)O[CH]C(=O)c1cccc(C(C)(C)C)c1 + hydrogen atom, [H] | 378.9 |
| C-C | [CH2]OC(C)=O + CC(C)(C)c1cccc([C]=O)c1 | 343.0 |
| C-O | CC([O])=O + [CH2]C(=O)c1cccc(C(C)(C)C)c1 | 342.3 |
| C-C | C[C](C)c1cccc(C(=O)COC(C)=O)c1 + methyl radical, [CH3] | 324.4 |

COC(=O)CN(C)C=CS

| bond | radicals formed | bond dissociation enthalpy (kJ/mol) |
| --- | --- | --- |
| C-H | COC(=O)CN(C)[C]=CS + hydrogen atom, [H] | 439.2 |
| C-H | COC(=O)CN(C)C=[C]S + hydrogen atom, [H] | 436.8 |
| C-H | [CH2]OC(=O)CN(C)C=CS + hydrogen atom, [H] | 423.0 |
| C-O | methoxy radical, C[O] + CN(C=CS)C[C]=O | 414.9 |
| C-N | C[N]CC(=O)OC + [CH]=CS | 407.8 |
| C-H | [CH2]N(C=CS)CC(=O)OC + hydrogen atom, [H] | 396.5 |
| C-S | [CH]=CN(C)CC(=O)OC + sulfanyl radical, [SH] | 366.0 |
| C-H | COC(=O)[CH]N(C)C=CS + hydrogen atom, [H] | 347.9 |
| C-C | CO[C]=O + [CH2]N(C)C=CS | 347.8 |
| S-H | COC(=O)CN(C)C=C[S] + hydrogen atom, [H] | 299.2 |
| C-N | COC(=O)C[N]C=CS + methyl radical, [CH3] | 280.4 |
| C-N | [CH2]C(=O)OC + C[N]C=CS | 238.5 |

C=CCSC=CC(=O)O

| bond | radicals formed | bond dissociation enthalpy (kJ/mol) |
| --- | --- | --- |
| C-H | C=CCSC=[C]C(=O)O + hydrogen atom, [H] | 472.7 |
| C-H | [CH]=CCSC=CC(=O)O + hydrogen atom, [H] | 467.0 |
| O-H | C=CCSC=CC([O])=O + hydrogen atom, [H] | 457.9 |
| C-O | C=CCSC=C[C]=O + hydroxyl radical, [OH] | 453.6 |
| C-H | C=[C]CSC=CC(=O)O + hydrogen atom, [H] | 452.3 |
| C-C | [CH]=CSCC=C + O=[C]O | 445.9 |
| C-H | C=CCS[C]=CC(=O)O + hydrogen atom, [H] | 442.4 |
| C-C | vinyl radical, [CH]=C + [CH2]SC=CC(=O)O | 396.2 |
| C-S | C=CC[S] + [CH]=CC(=O)O | 376.5 |
| C-H | C=C[CH]SC=CC(=O)O + hydrogen atom, [H] | 354.3 |
| C-S | allyl radical, [CH2]C=C + O=C(O)C=C[S] | 237.8 |